Bond dissociation enthalpy by substituent (computed, gas phase, 298.15 K, from a machine-learned potential, ±0.6 kcal/mol)

substituent	molecule	product	bond dissociation enthalpy (kcal/mol)
phenyl	COC(=O)c1ccc(-c2ccccc2)[nH]1	COC(=O)c1c[c]c(-c2ccccc2)[nH]1 + [H]	119.2
2-oxopropyl	COC(=O)c1ccc(CC(C)=O)[nH]1	COC(=O)c1c[c]c(CC(C)=O)[nH]1 + [H]	119.3
aminomethyl	COC(=O)c1ccc(CN)[nH]1	COC(=O)c1c[c]c(CN)[nH]1 + [H]	119.4
dimethylamino	COC(=O)c1ccc(N(C)C)[nH]1	COC(=O)c1c[c]c(N(C)C)[nH]1 + [H]	119.5
amino	COC(=O)c1ccc(N)[nH]1	COC(=O)c1c[c]c(N)[nH]1 + [H]	119.9
acetamido	COC(=O)c1ccc(NC(C)=O)[nH]1	COC(=O)c1c[c]c(NC(C)=O)[nH]1 + [H]	120.0
methoxy	COC(=O)c1ccc(OC)[nH]1	COC(=O)c1c[c]c(OC)[nH]1 + [H]	120.1
ethynyl	C#Cc1ccc(C(=O)OC)[nH]1	C#Cc1[c]cc(C(=O)OC)[nH]1 + [H]	120.3
carboxy	COC(=O)c1ccc(C(=O)O)[nH]1	COC(=O)c1c[c]c(C(=O)O)[nH]1 + [H]	120.4
cyano	COC(=O)c1ccc(C#N)[nH]1	COC(=O)c1c[c]c(C#N)[nH]1 + [H]	120.7
bromo	COC(=O)c1ccc(Br)[nH]1	COC(=O)c1c[c]c(Br)[nH]1 + [H]	120.7
methylsulfonyl	COC(=O)c1ccc(S(C)(=O)=O)[nH]1	COC(=O)c1c[c]c(S(C)(=O)=O)[nH]1 + [H]	120.8